Computed forces (±0.009 eV/Å), one bond to hydrogen stretched or pressed. Atoms in the order of the SMILES, hydrogens last

molecule                           bond    relaxed length (Å)  length (Å)  force on H, away from its neighbour (eV/Å)  energy above the relaxed shape (eV)
COC(=O)[C@@H]1CC[C@H](OC(C)=O)CC1  C1–H16  1.083               0.997       3.864                                       0.155